Conformers of CC(=O)C[C@H](Cl)CCc1ccc(F)cc1, calculated (gas phase, atoms numbered as in the SMILES, hydrogens last, from a machine-learned potential, ±0.1 kcal/mol):

| conformer | shape | energy above the lowest (kcal/mol) |
| --- | --- | --- |
| 1 | C1-C2-C4-C5 -166°; C2-C4-C5-Cl6 -175°; C4-C5-C7-C8 57°; C5-C7-C8-C9 -77°; C7-C8-C9-C10 -57° | 0.00 |
| 2 | C1-C2-C4-C5 -174°; C2-C4-C5-Cl6 -168°; C4-C5-C7-C8 -177°; C5-C7-C8-C9 55°; C7-C8-C9-C10 -114° | 0.22 |
| 3 | C1-C2-C4-C5 -170°; C2-C4-C5-Cl6 -165°; C4-C5-C7-C8 -172°; C5-C7-C8-C9 -179°; C7-C8-C9-C10 91° | 0.67 |
| 4 | C1-C2-C4-C5 57°; C2-C4-C5-Cl6 -174°; C4-C5-C7-C8 -173°; C5-C7-C8-C9 57°; C7-C8-C9-C10 73° | 0.85 |
| 5 | C1-C2-C4-C5 126°; C2-C4-C5-Cl6 -66°; C4-C5-C7-C8 -177°; C5-C7-C8-C9 175°; C7-C8-C9-C10 -89° | 1.29 |